Chain link cut from gallium nitride, Ga19N19, heated, 1.5 ps at each temperature, calculated

temperature (K): 300, 700, 1100, 1600, 2200
bonds left from before heating: 100%, 100%, 100%, 100%, 98%
pieces: 1, 1, 1, 1, 1
outcome: holds its shape, holds its shape, holds its shape, holds its shape, bends but holds

* * *

Cross cut from potassium bromide, K20Br20, heated, 1.5 ps at each temperature

| temperature (K) | bonds left from before heating | pieces | outcome |
| --- | --- | --- | --- |
| 300 | 100% | 1 | bends but holds |
| 700 | 95% | 1 | bends but holds |
| 1100 | 91% | 1 | bends but holds |
| 1600 | 71% | 1 | rearranges |
| 2200 | 30% | 1 | loses its order |

Relaxed (Å):
Br -3.57 0.55 2.86
K -5.77 1.38 0.83
Br -5.36 4.41 0.70
Br -3.42 1.33 -1.28
K -3.83 4.49 -1.93
Br 0.62 -8.45 2.34
K 0.89 -5.55 1.42
Br 0.70 -2.55 2.27
Br 0.24 -1.57 -7.76
K 1.04 -0.41 -5.03
Br 0.55 -1.26 -1.90
K -1.50 -0.81 0.73
Br 0.43 1.78 1.02
K 1.57 2.81 3.85
Br 0.43 1.01 6.21
Br 2.20 2.25 -3.64
K -0.43 1.81 -2.05
Br -0.85 4.92 -1.02
K -2.42 3.24 1.39
Br -1.13 4.57 3.93
K -2.32 2.04 5.35
K -0.05 6.58 1.71
Br 1.23 9.37 1.74
K 1.52 -9.22 -0.38
Br 1.79 -6.40 -1.49
K 2.77 -3.59 -2.43
K 2.90 -2.87 -7.85
Br 3.81 -2.04 -5.04
K 4.63 0.25 -2.93
Br 4.97 -2.12 -0.74
K 2.62 -0.46 0.62
Br 3.96 0.53 3.41
K 1.91 -1.31 4.89
K 2.37 3.86 -0.76
Br 3.09 5.24 2.17
K 3.79 8.23 2.62
K 6.54 -0.31 1.39
Br 4.81 1.95 -0.30
Br 8.33 1.85 2.60
K 5.61 3.18 2.50

* * *

Octopus cut from gold, Au56

Root-mean-square spreads of the atoms along three axes (Å): as cut 4.7 × 4.3 × 2.4, relaxed 3.3 × 3.1 × 2.1

Energy released: 44.9 eV, error not measured